Conformers, computed (isolated molecules, atoms numbered as in the SMILES, hydrogens last, ±0.4 kJ/mol):

C=CCC(=O)/N=C\C(N)=O

conformer: shape, ΔE (kJ/mol)
- 1: C1-C2-C3-C4 -107°; C2-C3-C4-O5 -102°; C3-C4-N6-C7 -102°; N6-C7-C8-N9 -34°; C7-C8-N9-H17 -177°; hydrogen bond N9-H···O5 2.11 Å, 0.00
- 2: C1-C2-C3-C4 -111°; C2-C3-C4-O5 123°; C3-C4-N6-C7 106°; N6-C7-C8-N9 39°; C7-C8-N9-H17 -178°; hydrogen bond N9-H···O5 2.09 Å, 1.08
- 3: C1-C2-C3-C4 -125°; C2-C3-C4-O5 -7°; C3-C4-N6-C7 -104°; N6-C7-C8-N9 -30°; C7-C8-N9-H17 -10°; hydrogen bond N9-H···O5 2.11 Å, 1.36

CC(=O)NC1(O[C@H]2[C@H](Cl)C[C@@]3(NN)CCCC[C@H]23)CC1

- 1: C1-C2-N4-C5 172°; C2-N4-C5-O6 -76°; N4-C5-O6-C7 -66°; C5-O6-C7-C8 90°; C10-C11-N12-N13 57°; C10 on C11 equatorial; N12 on C11 axial; C7 on C18 equatorial, 0.00
- 2: C1-C2-N4-C5 -22°; C2-N4-C5-O6 -63°; N4-C5-O6-C7 -74°; C5-O6-C7-C8 80°; C10-C11-N12-N13 66°; C10 on C11 equatorial; N12 on C11 axial; C7 on C18 equatorial, 4.25
- 3: C1-C2-N4-C5 -171°; C2-N4-C5-O6 74°; N4-C5-O6-C7 48°; C5-O6-C7-C8 68°; C10-C11-N12-N13 70°; C10 on C11 equatorial; N12 on C11 axial; C7 on C18 equatorial, 7.07
- 4: C1-C2-N4-C5 -20°; C2-N4-C5-O6 -63°; N4-C5-O6-C7 -79°; C5-O6-C7-C8 77°; C10-C11-N12-N13 -44°; C10 on C11 equatorial; N12 on C11 axial; C7 on C18 equatorial, 16.03
- 5: C1-C2-N4-C5 3°; C2-N4-C5-O6 107°; N4-C5-O6-C7 -74°; C5-O6-C7-C8 97°; C10-C11-N12-N13 64°; C10 on C11 equatorial; N12 on C11 axial; C7 on C18 equatorial, 17.88

CC(=O)NC1(O[C@H]2[C@@H](Cl)C[C@]3(NN)CCCC[C@H]23)CC1

- 1: C1-C2-N4-C5 -174°; C2-N4-C5-O6 89°; N4-C5-O6-C7 -78°; C5-O6-C7-C8 126°; C10-C11-N12-N13 -62°; C10 on C11 axial; N12 on C11 equatorial; C7 on C18 equatorial; hydrogen bond N12-H···O6 2.07 Å, 0.00
- 2: C1-C2-N4-C5 178°; C2-N4-C5-O6 96°; N4-C5-O6-C7 -59°; C5-O6-C7-C8 171°; C10-C11-N12-N13 -60°; C10 on C11 axial; N12 on C11 equatorial; C7 on C18 equatorial; hydrogen bond N12-H···O6 2.07 Å, 1.18
- 3: C1-C2-N4-C5 -21°; C2-N4-C5-O6 -90°; N4-C5-O6-C7 68°; C5-O6-C7-C8 85°; C10-C11-N12-N13 -55°; C10 on C11 equatorial; N12 on C11 axial; C7 on C18 axial, 3.90
- 4: C1-C2-N4-C5 169°; C2-N4-C5-O6 -76°; N4-C5-O6-C7 -75°; C5-O6-C7-C8 80°; C10-C11-N12-N13 66°; C10 on C11 equatorial; N12 on C11 axial; C7 on C18 axial, 8.01
- 5: C1-C2-N4-C5 169°; C2-N4-C5-O6 -74°; N4-C5-O6-C7 -76°; C5-O6-C7-C8 77°; C10-C11-N12-N13 -57°, 8.84

CC(=O)NC1(O[C@H]2[C@@H](Cl)C[C@@]3(NN)CCCC[C@@H]23)CC1

- 1: C1-C2-N4-C5 -173°; C2-N4-C5-O6 94°; N4-C5-O6-C7 -69°; C5-O6-C7-C8 93°; C10-C11-N12-N13 -31°; C10 on C11 axial; N12 on C11 equatorial; C7 on C18 equatorial, 0.00
- 2: C1-C2-N4-C5 172°; C2-N4-C5-O6 176°; N4-C5-O6-C7 -75°; C5-O6-C7-C8 95°; C10-C11-N12-N13 70°; C10 on C11 axial; N12 on C11 equatorial; C7 on C18 equatorial, 1.78
- 3: C1-C2-N4-C5 173°; C2-N4-C5-O6 -90°; N4-C5-O6-C7 72°; C5-O6-C7-C8 143°; C10-C11-N12-N13 -56°, 5.92
- 4: C1-C2-N4-C5 179°; C2-N4-C5-O6 -95°; N4-C5-O6-C7 65°; C5-O6-C7-C8 73°; C10-C11-N12-N13 -57°, 6.65
- 5: C1-C2-N4-C5 -15°; C2-N4-C5-O6 -90°; N4-C5-O6-C7 68°; C5-O6-C7-C8 95°; C10-C11-N12-N13 72°; C10 on C11 axial; N12 on C11 equatorial; C7 on C18 equatorial, 7.83

CC/C(=N/Cc1ccc(C)cc1)OC

- 1: C1-C2-C3-N4 -2°; C3-N4-C5-C6 180°; N4-C5-C6-C7 169°; C2-C3-O13-C14 -1°, 0.00
- 2: C1-C2-C3-N4 -3°; C3-N4-C5-C6 -82°; N4-C5-C6-C7 114°; C2-C3-O13-C14 -6°, 1.16
- 3: C1-C2-C3-N4 -97°; C3-N4-C5-C6 -83°; N4-C5-C6-C7 -65°; C2-C3-O13-C14 20°, 4.35
- 4: C1-C2-C3-N4 -97°; C3-N4-C5-C6 178°; N4-C5-C6-C7 24°; C2-C3-O13-C14 17°, 4.68

C1CC[C@H]2CCOCC[C@H]2NC1

- 1: differs in other angles, 0.00
- 2: differs in other angles, 7.53
- 3: differs in other angles, 11.92
- 4: differs in other angles, 23.36
- 5: differs in other angles, 26.20